Calculated tautomeric equilibria (isolated molecules, 298.15 K, machine-learned potential, ±3 kJ/mol)

tautomer A	tautomer B	ΔH (A to B) (kJ/mol)	ΔG (A to B) (kJ/mol)
CN(C)c1cccc(C(=O)OCC=O)c1	CN(C)c1cccc(C(=O)OC=CO)c1	28	28